**Enthalpies of homolysis, computed (gas phase, 298.15 K, machine-learned potential, ±0.5 kcal/mol)**

**C#CCCCCC(=O)O**

bond	radicals formed	enthalpy of homolysis (kcal/mol)
C-C	C#C[CH2] + [CH2]CCC(=O)O	79.0
C-C	C#CCC[CH2] + [CH2]C(=O)O	86.5
C-H	C#C[CH]CCCC(=O)O + [H]	89.5
C-C	C#CC[CH2] + [CH2]CC(=O)O	90.6
C-C	C#CCCC[CH2] + O=[C]O	93.4
C-H	C#CCCC[CH]C(=O)O + [H]	94.5
C-H	C#CC[CH]CCC(=O)O + [H]	100.4
C-H	C#CCC[CH]CC(=O)O + [H]	100.6
C-O	C#CCCCC[C]=O + [OH]	109.6
O-H	C#CCCCCC([O])=O + [H]	109.7
C-C	[C]#C + [CH2]CCCC(=O)O	125.5
C-H	[C]#CCCCCC(=O)O + [H]	133.1

**C#CCCCCC=C**

bond	radicals formed	enthalpy of homolysis (kcal/mol)
C-C	C#CCC[CH2] + [CH2]C=C	74.8
C-C	C#C[CH2] + [CH2]CCC=C	78.8
C-H	C#CCCC[CH]C=C + [H]	85.4
C-H	C#C[CH]CCCC=C + [H]	88.9
C-C	C#CC[CH2] + [CH2]CC=C	90.4
C-H	C#CCC[CH]CC=C + [H]	99.6
C-H	C#CC[CH]CCC=C + [H]	99.9
C-C	C#CCCC[CH2] + [CH]=C	100.3
C-H	C#CCCCC[C]=C + [H]	107.6
C-H	[CH]=CCCCCC#C + [H]	111.5
C-C	[C]#C + [CH2]CCCC=C	125.4
C-H	[C]#CCCCCC=C + [H]	133.0

**C#CCCCCCO**

bond	radicals formed	enthalpy of homolysis (kcal/mol)
C-C	C#C[CH2] + [CH2]CCCO	78.8
C-C	C#CCCC[CH2] + [CH2]O	86.3
C-H	C#C[CH]CCCCO + [H]	89.1
C-C	C#CCC[CH2] + [CH2]CO	89.4
C-C	C#CC[CH2] + [CH2]CCO	90.2
C-O	C#CCCCC[CH2] + [OH]	94.1
C-H	C#CCCCC[CH]O + [H]	95.0
C-H	C#CCC[CH]CCO + [H]	97.0
C-H	C#CCCC[CH]CO + [H]	98.2
C-H	C#CC[CH]CCCO + [H]	100.3
O-H	C#CCCCCC[O] + [H]	104.7
C-C	[C]#C + [CH2]CCCCO	125.4
C-H	[C]#CCCCCCO + [H]	133.1

**C#CCCCCc1ccccc1**

bond	radicals formed	enthalpy of homolysis (kcal/mol)
C-C	C#CCC[CH2] + [CH2]c1ccccc1	77.5
C-C	C#C[CH2] + [CH2]CCc1ccccc1	78.8
C-H	C#CCCC[CH]c1ccccc1 + [H]	87.9
C-H	C#C[CH]CCCc1ccccc1 + [H]	88.6
C-C	C#CC[CH2] + [CH2]Cc1ccccc1	90.8
C-H	C#CCC[CH]Cc1ccccc1 + [H]	99.5
C-H	C#CC[CH]CCc1ccccc1 + [H]	99.6
C-C	C#CCCC[CH2] + [c]1ccccc1	102.8
C-H	C#CCCCCc1[c]cccc1 + [H]	112.3
C-H	C#CCCCCc1c[c]ccc1 + [H]	112.5
C-H	C#CCCCCc1cc[c]cc1 + [H]	112.9
C-C	[C]#C + [CH2]CCCc1ccccc1	125.2
C-H	[C]#CCCCCc1ccccc1 + [H]	133.1

**C#CCCCCl**

bond	radicals formed	enthalpy of homolysis (kcal/mol)
C-C	C#C[CH2] + [CH2]CCl	78.9
C-Cl	C#CCC[CH2] + [Cl]	85.5
C-H	C#C[CH]CCCl + [H]	90.0
C-C	C#CC[CH2] + [CH2]Cl	90.0
C-H	C#CCC[CH]Cl + [H]	98.2
C-H	C#CC[CH]CCl + [H]	99.5
C-C	[C]#C + [CH2]CCCl	125.8
C-H	[C]#CCCCCl + [H]	133.2

**C#CCCCF**

bond	radicals formed	enthalpy of homolysis (kcal/mol)
C-C	C#C[CH2] + [CH2]CF	79.9
C-H	C#C[CH]CCF + [H]	89.7
C-C	C#CC[CH2] + [CH2]F	93.2
C-H	C#CCC[CH]F + [H]	100.1
C-H	C#CC[CH]CF + [H]	101.6
C-F	C#CCC[CH2] + [F]	113.5
C-C	[C]#C + [CH2]CCF	125.5
C-H	[C]#CCCCF + [H]	133.2

**C#CCCCN(C)C**

bond	radicals formed	enthalpy of homolysis (kcal/mol)
C-N	C#CCCC[N]C + [CH3]	77.6
C-C	C#C[CH2] + [CH2]CN(C)C	78.8
C-N	C#CCC[CH2] + C[N]C	79.8
C-C	C#CC[CH2] + [CH2]N(C)C	82.3
C-H	C#C[CH]CCN(C)C + [H]	89.3
C-H	C#CCC[CH]N(C)C + [H]	92.2
C-H	C#CCCCN([CH2])C + [H]	92.2
C-H	C#CC[CH]CN(C)C + [H]	99.6
C-C	[C]#C + [CH2]CCN(C)C	125.6
C-H	[C]#CCCCN(C)C + [H]	133.0

**C#CCCCOC**

bond	radicals formed	enthalpy of homolysis (kcal/mol)
C-C	C#C[CH2] + [CH2]COC	80.0
C-O	C#CCCC[O] + [CH3]	83.9
C-O	C#CCC[CH2] + C[O]	86.6
C-C	C#CC[CH2] + [CH2]OC	88.1
C-H	C#C[CH]CCOC + [H]	89.6
C-H	C#CCC[CH]OC + [H]	95.4
C-H	C#CCCCO[CH2] + [H]	96.2
C-H	C#CC[CH]COC + [H]	101.4
C-C	[C]#C + [CH2]CCOC	125.9
C-H	[C]#CCCCOC + [H]	133.0